Reaction enthalpies from bond strengths, computed (gas phase, 298.15 K, bond dissociation enthalpies in kcal/mol, ±0.5 kcal/mol)

COCC(Cl)CO + hydrogen ([H][H]) → methane (C) + OCC(Cl)CO; broken C-O in COCC(Cl)CO 83.7, H-H in hydrogen ([H][H]) 104.1; formed C-H in methane (C) 104.7, O-H in OCC(Cl)CO 105.7; ΔH 187.8 - 210.4 = -22.6 kcal/mol

NCNC(=O)C(N)CF + hydrogen bromide (Br) → NBr + NCNC(=O)CCF; broken N-C in NCNC(=O)C(N)CF 84.7, Br-H in hydrogen bromide (Br) 87.2; formed N-Br in NBr 52.1, C-H in NCNC(=O)CCF 96.0; ΔH 171.9 - 148.1 = 23.8 kcal/mol